Bond lengths and angles, computed (gas phase, atoms numbered as in the SMILES, hydrogens last):

C#Cc1nc2c(s1)N[C@@H](C(=O)Oc1nn[nH]c1[C@H](C)F)C[C@@H]2O

bond: length (Å)
C1#C2: 1.207
C2-C3: 1.417
C3:N4: 1.304
N4:C5: 1.368
C5:C6: 1.369
C6:S7: 1.718
C6-N8: 1.390
N8-C9: 1.459
C9-C10: 1.529
C10=O11: 1.198
C10-O12: 1.361
O12-C13: 1.371
C13:N14: 1.346
N14:N15: 1.305
N15:N16: 1.338
N16:C17: 1.348
C17-C18: 1.493
C18-C19: 1.509
C18-F20: 1.397
C9-C21: 1.525
C21-C22: 1.526
C22-O23: 1.417
S7:C3: 1.746
C17:C13: 1.373
C22-C5: 1.497
C1-H24: 1.062
N8-H25: 1.009
C9-H26: 1.091
N16-H27: 1.006
C18-H28: 1.089
C19-H29: 1.090
C19-H30: 1.088
C19-H31: 1.087
C21-H32: 1.089
C21-H33: 1.087
C22-H34: 1.095
O23-H35: 0.962

angle: value (degrees)
C1-C2-C3: 177.8
C2-C3-N4: 125.5
C2-C3-S7: 119.9
N4-C3-S7: 114.7
C3-N4-C5: 110.8
N4-C5-C6: 115.6
N4-C5-C22: 121.2
C6-C5-C22: 123.2
C5-C6-S7: 110.1
C5-C6-N8: 124.5
S7-C6-N8: 125.4
C6-S7-C3: 88.8
C6-N8-C9: 111.3
N8-C9-C10: 112.3

C#Cc1nc2c(s1)N[C@@H](C(=O)Oc1nn[nH]c1[C@H](C)F)C[C@H]2O

bond: length (Å)
C1#C2: 1.207
C2-C3: 1.417
C3:N4: 1.304
N4:C5: 1.369
C5:C6: 1.368
C6:S7: 1.717
C6-N8: 1.387
N8-C9: 1.454
C9-C10: 1.523
C10=O11: 1.196
C10-O12: 1.360
O12-C13: 1.369
C13:N14: 1.347
N14:N15: 1.305
N15:N16: 1.340
N16:C17: 1.349
C17-C18: 1.489
C18-C19: 1.511
C18-F20: 1.399
C9-C21: 1.531
C21-C22: 1.521
C22-O23: 1.433
S7:C3: 1.746
C17:C13: 1.370
C22-C5: 1.489
C1-H24: 1.062
N8-H25: 1.009
C9-H26: 1.091
N16-H27: 1.005
C18-H28: 1.088
C19-H29: 1.088
C19-H30: 1.089
C19-H31: 1.088
C21-H32: 1.090
C21-H33: 1.088
C22-H34: 1.092
O23-H35: 0.962

angle: value (degrees)
C1-C2-C3: 177.8
C2-C3-N4: 125.5
C2-C3-S7: 119.9
N4-C3-S7: 114.7
C3-N4-C5: 110.7
N4-C5-C6: 115.8
N4-C5-C22: 122.0
C6-C5-C22: 122.1
C5-C6-S7: 109.9
C5-C6-N8: 125.3
S7-C6-N8: 124.7
C6-S7-C3: 88.9
C6-N8-C9: 113.5
N8-C9-C10: 111.3

F/C=C\C=N\Cc1ccccc1

bond: length (Å)
F1-C2: 1.341
C2=C3: 1.330
C3-C4: 1.455
C4=N5: 1.274
N5-C6: 1.454
C6-C7: 1.507
C7:C8: 1.391
C8:C9: 1.393
C9:C10: 1.389
C10:C11: 1.393
C11:C12: 1.388
C12:C7: 1.395
C2-H13: 1.079
C3-H14: 1.079
C4-H15: 1.093
C6-H16: 1.096
C6-H17: 1.092
C8-H18: 1.082
C9-H19: 1.081
C10-H20: 1.081
C11-H21: 1.081
C12-H22: 1.081

angle: value (degrees)
F1-C2-C3: 121.8
C2-C3-C4: 124.0
C3-C4-N5: 120.2
C4-N5-C6: 116.7
N5-C6-C7: 110.4
C6-C7-C8: 120.6
C6-C7-C12: 120.3
C8-C7-C12: 119.1
C7-C8-C9: 120.6
C8-C9-C10: 120.0
C9-C10-C11: 119.7
C10-C11-C12: 120.2
C11-C12-C7: 120.4

O=C(O)CCCCO

bond: length (Å)
O1=C2: 1.207
C2-O3: 1.344
C2-C4: 1.502
C4-C5: 1.524
C5-C6: 1.526
C6-C7: 1.521
C7-O8: 1.412
O3-H9: 0.966
C4-H10: 1.091
C4-H11: 1.092
C5-H12: 1.091
C5-H13: 1.090
C6-H14: 1.095
C6-H15: 1.091
C7-H16: 1.096
C7-H17: 1.089
O8-H18: 0.963

angle: value (degrees)
O1-C2-O3: 121.8
O1-C2-C4: 126.4
O3-C2-C4: 111.8
C2-C4-C5: 114.4
C4-C5-C6: 114.3
C5-C6-C7: 114.9
C6-C7-O8: 112.8

Cc1c(Br)cc(SCP(C)C)c(C(=O)[C@@H]2CCNCCO2)c1C

bond: length (Å)
C1-C2: 1.501
C2:C3: 1.395
C3-Br4: 1.897
C3:C5: 1.388
C5:C6: 1.389
C6-S7: 1.773
S7-C8: 1.816
C8-P9: 1.846
P9-C10: 1.839
P9-C11: 1.836
C6:C12: 1.397
C12-C13: 1.506
C13=O14: 1.212
C13-C15: 1.524
C15-C16: 1.521
C16-C17: 1.527
C17-N18: 1.464
N18-C19: 1.459
C19-C20: 1.515
C20-O21: 1.420
C12:C22: 1.394
C22-C23: 1.504
C22:C2: 1.407
O21-C15: 1.417
C1-H24: 1.092
C1-H25: 1.089
C1-H26: 1.085
C5-H27: 1.079
C8-H28: 1.093
C8-H29: 1.090
C10-H30: 1.089
C10-H31: 1.090
C10-H32: 1.092
C11-H33: 1.092
C11-H34: 1.089
C11-H35: 1.089
C15-H36: 1.096
C16-H37: 1.090
C16-H38: 1.091
C17-H39: 1.096
C17-H40: 1.090
N18-H41: 1.009
C19-H42: 1.091
C19-H43: 1.099
C20-H44: 1.094
C20-H45: 1.090
C23-H46: 1.087
C23-H47: 1.090
C23-H48: 1.090

angle: value (degrees)
C1-C2-C3: 122.9
C1-C2-C22: 119.4
C3-C2-C22: 117.8
C2-C3-Br4: 121.2
C2-C3-C5: 122.5
Br4-C3-C5: 116.3
C3-C5-C6: 119.3
C5-C6-S7: 119.6
C5-C6-C12: 119.6
S7-C6-C12: 120.8
C6-S7-C8: 100.8
S7-C8-P9: 112.9
C8-P9-C10: 97.4
C8-P9-C11: 98.7

FC(F)(F)O[C@@]12NCC[C@@]1(/N=C/[C@@H]1CCNC[C@@H]1Br)OCN2

bond: length (Å)
F1-C2: 1.330
C2-F3: 1.342
C2-F4: 1.334
C2-O5: 1.335
O5-C6: 1.482
C6-N7: 1.400
N7-C8: 1.500
C8-C9: 1.562
C9-C10: 1.517
C10-N11: 1.461
N11=C12: 1.266
C12-C13: 1.499
C13-C14: 1.522
C14-C15: 1.526
C15-N16: 1.461
N16-C17: 1.448
C17-C18: 1.525
C18-Br19: 1.971
C10-O20: 1.396
O20-C21: 1.470
C21-N22: 1.472
C10-C6: 1.527
C18-C13: 1.527
N22-C6: 1.433
N7-H23: 1.007
C8-H24: 1.087
C8-H25: 1.089
C9-H26: 1.086
C9-H27: 1.085
C12-H28: 1.094
C13-H29: 1.100
C14-H30: 1.090
C14-H31: 1.091
C15-H32: 1.094
C15-H33: 1.089
N16-H34: 1.013
C17-H35: 1.088
C17-H36: 1.096
C18-H37: 1.088
C21-H38: 1.088
C21-H39: 1.084
N22-H40: 1.015

angle: value (degrees)
F1-C2-F3: 107.6
F1-C2-F4: 107.0
F1-C2-O5: 108.2
F3-C2-F4: 106.8
F3-C2-O5: 113.4
F4-C2-O5: 113.5
C2-O5-C6: 118.3
O5-C6-N7: 111.5
O5-C6-C10: 104.1
O5-C6-N22: 106.4
N7-C6-C10: 103.7
N7-C6-N22: 125.8
C10-C6-N22: 102.8
C6-N7-C8: 104.8